Geometry, computed (isolated molecules, Å, at the energy minimum)

18
C10H6N2
H -1.527 -0.124 3.440
C -1.983 0.675 1.481
H -2.923 1.105 1.794
N -0.032 -0.581 2.134
C -1.186 -0.025 2.417
C -0.302 0.211 -0.155
C 1.664 -1.070 0.537
C 0.253 0.274 -1.465
C 2.172 -0.993 -0.734
C 1.464 -0.316 -1.747
N -1.070 1.528 -3.308
C -0.467 0.964 -2.495
H 1.866 -0.256 -2.747
C 0.421 -0.471 0.853
H 2.188 -1.583 1.330
C -1.541 0.795 0.192
H -2.117 1.321 -0.557
H 3.121 -1.453 -0.969

Structure: N#Cc1cccc2ncccc12

25
C9H13NO2
N -0.638 -3.003 0.204
O 0.875 1.451 -0.788
H -0.708 -0.325 2.250
C -1.774 1.162 0.218
H 2.825 -0.133 -1.550
C 1.851 0.872 0.076
H -2.654 1.287 0.848
H 1.393 0.634 1.038
C 0.144 2.467 -0.184
C -1.372 -0.289 0.202
H 1.575 -1.090 -0.742
C -1.528 -1.079 -0.929
C -0.497 -2.236 1.290
H -2.028 1.487 -0.795
C 2.380 -0.374 -0.586
H -1.919 -0.660 -1.847
H 0.791 3.162 0.356
H 2.648 1.603 0.247
C -1.153 -2.417 -0.878
H 3.139 -0.839 0.041
H -1.264 -3.047 -1.751
C -0.849 -0.894 1.341
H -0.380 2.977 -0.996
O -0.778 2.008 0.771
H -0.081 -2.723 2.163

Structure: CCOCOCc1ccncc1

10
C4H5N
H -0.917 1.386 -1.521
C 1.051 -0.022 2.120
H 0.815 0.942 -1.102
C 0.239 0.087 1.236
C -0.237 0.707 -1.031
H 1.751 -0.109 2.912
H -1.564 -1.063 -1.223
C -0.612 -0.712 -0.858
H 0.185 -1.439 -0.812
N -0.712 0.223 0.278

Structure: C#CN1CC1

13
C4H6O2S
O -1.488 -0.211 -2.056
H 2.321 0.759 1.811
C -1.503 -0.221 0.544
H 1.404 -0.587 -1.824
H 1.788 2.290 0.905
O -0.776 -2.270 -0.881
C 0.848 -0.264 -0.954
H -2.536 -0.562 0.534
S -0.819 -0.841 -0.958
H -1.461 0.864 0.542
H -0.969 -0.644 1.388
C 1.841 1.212 0.955
C 1.352 0.474 -0.005

Structure: C=C=CS(C)(=O)=O